# Computed conformers (gas phase, atoms numbered as in the SMILES, hydrogens last, machine-learned potential, ±0.4 kJ/mol)

## O=CCNc1ccccc1

{"conformer": "1", "shape": "O1-C2-C3-N4 -7°; C2-C3-N4-C5 162°; C3-N4-C5-C6 19°", "relative_energy_kj_per_mol": 0.0}
{"conformer": "2", "shape": "O1-C2-C3-N4 157°; C2-C3-N4-C5 -80°; C3-N4-C5-C6 16°", "relative_energy_kj_per_mol": 6.5}
{"conformer": "3", "shape": "O1-C2-C3-N4 158°; C2-C3-N4-C5 -59°; C3-N4-C5-C6 165°", "relative_energy_kj_per_mol": 8.3}
{"conformer": "4", "shape": "O1-C2-C3-N4 -145°; C2-C3-N4-C5 -174°; C3-N4-C5-C6 15°", "relative_energy_kj_per_mol": 13.1}

19
O=CCNc1ccccc1 conformer 1, 0.0 kJ/mol
O -1.9200 2.4769 2.2995
C -2.1374 1.2947 2.4014
C -1.5410 0.2592 1.4911
N -0.8233 0.8811 0.4237
C 0.1095 0.1735 -0.3180
C 0.1210 -1.2238 -0.3475
C 1.0460 -1.8996 -1.1388
C 1.9695 -1.2058 -1.9069
C 1.9597 0.1878 -1.8768
C 1.0442 0.8712 -1.0948
H -2.7898 0.9016 3.1978
H -0.9100 -0.3872 2.1212
H -2.3575 -0.3754 1.1284
H -0.6121 1.8505 0.6002
H -0.5933 -1.7887 0.2342
H 1.0369 -2.9807 -1.1502
H 2.6844 -1.7359 -2.5184
H 2.6722 0.7469 -2.4670
H 1.0409 1.9536 -1.0790

19
O=CCNc1ccccc1 conformer 2, 6.5 kJ/mol
O -2.1189 -2.4244 1.9590
C -1.6735 -2.1769 0.8676
C -2.1002 -0.9767 0.0454
N -1.0919 -0.6065 -0.9155
C 0.0131 0.1401 -0.5030
C 0.3629 0.2620 0.8431
C 1.5020 0.9778 1.2048
C 2.2991 1.5833 0.2454
C 1.9451 1.4678 -1.0975
C 0.8186 0.7545 -1.4698
H -0.9283 -2.8292 0.3778
H -2.9944 -1.2834 -0.4999
H -2.3857 -0.1687 0.7262
H -1.4492 -0.3281 -1.8119
H -0.2405 -0.1892 1.6175
H 1.7562 1.0615 2.2521
H 3.1793 2.1383 0.5343
H 2.5520 1.9361 -1.8596
H 0.5543 0.6616 -2.5157

19
O=CCNc1ccccc1 conformer 3, 8.3 kJ/mol
O 3.3428 0.4007 -1.4428
C 2.3504 -0.2718 -1.3279
C 2.0633 -1.1386 -0.1132
N 0.6729 -1.4598 0.0687
C -0.2684 -0.4441 0.2209
C -1.6290 -0.7466 0.0826
C -2.5909 0.2311 0.2700
C -2.2231 1.5333 0.6029
C -0.8766 1.8359 0.7399
C 0.1011 0.8624 0.5491
H 1.5848 -0.3135 -2.1261
H 2.4765 -0.6479 0.7683
H 2.6171 -2.0698 -0.2425
H 0.3420 -2.2545 -0.4491
H -1.9234 -1.7582 -0.1673
H -3.6350 -0.0255 0.1582
H -2.9745 2.2946 0.7500
H -0.5711 2.8408 0.9955
H 1.1412 1.1314 0.6629

19
O=CCNc1ccccc1 conformer 4, 13.1 kJ/mol
O 4.0796 -0.3022 -1.8883
C 3.2372 -0.7084 -1.1286
C 1.7937 -0.2740 -1.1738
N 1.2553 -0.2220 0.1650
C -0.1096 0.0273 0.3518
C -1.0395 -0.0660 -0.6839
C -2.3935 0.1374 -0.4270
C -2.8391 0.4489 0.8486
C -1.9090 0.5547 1.8808
C -0.5624 0.3437 1.6386
H 3.4767 -1.4516 -0.3476
H 1.2631 -1.0488 -1.7346
H 1.7167 0.6607 -1.7374
H 1.8252 0.3142 0.8005
H -0.7227 -0.2880 -1.6918
H -3.0991 0.0586 -1.2422
H -3.8898 0.6090 1.0390
H -2.2355 0.7965 2.8824
H 0.1526 0.4101 2.4486

## O=C(c1c(Cc2nnsn2)ccc(F)c1F)[C@H](Cl)/C=N/O

{"conformer": "1", "shape": "O1-C2-C3-C4 -50°; C3-C4-C5-C6 -74°; C4-C5-C6-N7 -78°; O1-C2-C17-Cl18 142°; C2-C17-C19-N20 -126°", "relative_energy_kj_per_mol": 0.0}
{"conformer": "2", "shape": "O1-C2-C3-C4 45°; C3-C4-C5-C6 77°; C4-C5-C6-N7 -45°; O1-C2-C17-Cl18 -17°; C2-C17-C19-N20 -120°", "relative_energy_kj_per_mol": 5.2}
{"conformer": "3", "shape": "O1-C2-C3-C4 61°; C3-C4-C5-C6 74°; C4-C5-C6-N7 -96°; O1-C2-C17-Cl18 -163°; C2-C17-C19-N20 -115°", "relative_energy_kj_per_mol": 7.4}
{"conformer": "4", "shape": "O1-C2-C3-C4 39°; C3-C4-C5-C6 74°; C4-C5-C6-N7 -42°; O1-C2-C17-Cl18 71°; C2-C17-C19-N20 -130°", "relative_energy_kj_per_mol": 7.8}